**Heats of reaction, calculated (isolated molecules, 298.15 K, ±0.03 eV)**

| reaction | type | ΔH (eV) | Gibbs energy of reaction (eV) | log10 K |
| --- | --- | --- | --- | --- |
| CC(C)C(C)CCCO + chlorine (ClCl) = CC(C)C(C)C(Cl)CCO + hydrogen chloride (Cl) | chlorination of a saturated carbon | -1.435 | -1.390 | 23.5 |
| CC(C)C(C)CCCO = C=CCC(C)C(C)C + water (O) | loss of water | 0.310 | -0.158 | 2.7 |
| CC(C)C(C)CCCO + chlorine (ClCl) = CC(C)C(CCl)CCCO + hydrogen chloride (Cl) | chlorination of a saturated carbon | -1.251 | -1.195 | 20.2 |
| CC(C)C(C)CCCO + methane (C) = isobutane (CC(C)C) + CCCCCO | exchange of groups with methane | 0.076 | 0.000 | -0.0 |
| CC(C)C(C)CCCl + water (O) = CC(C)C(C)CCO + hydrogen chloride (Cl) | exchange of chlorine for hydroxyl | 0.303 | 0.309 | -5.2 |
| CC(C)C(C)CCCl + chlorine (ClCl) = CC(CCCl)C(C)(C)Cl + hydrogen chloride (Cl) | chlorination of a saturated carbon | -1.446 | -1.404 | 23.7 |
| CC(C)C(C)CCCl + chlorine (ClCl) = CC(C)C(C)C(Cl)CCl + hydrogen chloride (Cl) | chlorination of a saturated carbon | -1.261 | -1.223 | 20.7 |
| CC(C)C(C)CCCl = C=CC(C)C(C)C + hydrogen chloride (Cl) | loss of hydrogen chloride | 0.606 | 0.129 | -2.2 |
| CC(C)CCC(C)Br + chlorine (ClCl) = CC(C)CCC(C)(Cl)Br + hydrogen chloride (Cl) | chlorination of a saturated carbon | -1.214 | -1.186 | 20.0 |
| CC(C)CCC(C)Br = CC=CCC(C)C + hydrogen bromide (Br) | loss of hydrogen bromide | 0.742 | 0.238 | -4.0 |
| CC(C)CCC(C)Br = C=CCCC(C)C + hydrogen bromide (Br) | loss of hydrogen bromide | 0.864 | 0.379 | -6.4 |
| CC(C)CCC(C)Br + chlorine (ClCl) = CC(Br)CCC(C)(C)Cl + hydrogen chloride (Cl) | chlorination of a saturated carbon | -1.477 | -1.441 | 24.4 |
| CC(C)CCC(C)CN + chlorine (ClCl) = CC(C)CCC(C)C(N)Cl + hydrogen chloride (Cl) | chlorination of a saturated carbon | -1.593 | -1.560 | 26.4 |
| CC(C)CCC(C)CN + methane (C) = propane (CCC) + CCCC(C)CN | exchange of groups with methane | 0.176 | 0.061 | -1.0 |
| CC(C)CCC(C)CN + chlorine (ClCl) = CC(CN)CCC(C)CCl + hydrogen chloride (Cl) | chlorination of a saturated carbon | -1.273 | -1.257 | 21.3 |
| CC(C)CCC(C)N + methane (C) = isobutane (CC(C)C) + CCC(C)N | exchange of groups with methane | 0.097 | 0.038 | -0.6 |
| CC(C)CCC(C)N + methane (C) = ethane (CC) + CCCCC(C)N | exchange of groups with methane | 0.189 | 0.130 | -2.2 |
| CC(C)CCC(C)N + chlorine (ClCl) = CC(C)CCC(N)CCl + hydrogen chloride (Cl) | chlorination of a saturated carbon | -1.278 | -1.253 | 21.2 |
| CC(C)CCC(C)N + chlorine (ClCl) = CC(N)CC(Cl)C(C)C + hydrogen chloride (Cl) | chlorination of a saturated carbon | -1.386 | -1.346 | 22.8 |
| CC(C)CCC(C)O + methane (C) = ethane (CC) + CC(C)CCCO | exchange of groups with methane | 0.300 | 0.253 | -4.3 |
| CC(C)CCC(C)O = CC(=O)CCC(C)C + hydrogen ([H][H]) | loss of hydrogen from the alcohol | 0.569 | 0.179 | -3.0 |
| CC(C)CCC(C)O = CC=CCC(C)C + water (O) | loss of water | 0.403 | -0.096 | 1.6 |
| CC(C)CCC(C)O = C=CCCC(C)C + water (O) | loss of water | 0.525 | 0.045 | -0.8 |
| CC(C=O)CCC(N)=O + methylamine (CN) = CN=CC(C)CCC(N)=O + water (O) | imine formation with methylamine | -0.278 | -0.204 | 3.4 |
| CC(C=O)CCC(N)=O + water (O) = CC(C=O)CCC(=O)O + ammonia (N) | hydrolysis of the C(=O)-N bond | 0.096 | 0.073 | -1.2 |
| CC(C=O)CCC(N)=O + hydroxylamine (NO) = CC(C=NO)CCC(N)=O + water (O) | oxime formation | -0.572 | -0.507 | 8.6 |
| CC(C=O)CCC(N)=O + chlorine (ClCl) = CC(C=O)CC(Cl)C(N)=O + hydrogen chloride (Cl) | chlorination of a saturated carbon | -1.198 | -1.197 | 20.2 |
| CC(C=O)CCC1CC1 + hydrogen ([H][H]) = CC(CO)CCC1CC1 | hydrogenation of the C=O bond | -0.707 | -0.326 | 5.5 |
| CC(C=O)CCC1CC1 + hydrogen cyanide (C#N) = CC(CCC1CC1)C(O)C#N | addition of hydrogen cyanide to the carbonyl group | -0.586 | -0.080 | 1.4 |
| CC(C=O)CCC1CC1 + methylamine (CN) = CN=CC(C)CCC1CC1 + water (O) | imine formation with methylamine | -0.190 | -0.137 | 2.3 |
| CC(C=O)CCC1CC1 + water (O) = CC(CCC1CC1)C(O)O | hydration of the carbonyl group | -0.290 | 0.209 | -3.5 |
| CC(C=O)CCC=O + water (O) = CC(C=O)CCC(O)O | hydration of the carbonyl group | -0.327 | 0.232 | -3.9 |
| CC(C=O)CCC=O + chlorine (ClCl) = O=CCCC(C=O)CCl + hydrogen chloride (Cl) | chlorination of a saturated carbon | -1.150 | -1.123 | 19.0 |
| CC(C=O)CCC=O + methane (C) = acetaldehyde (CC=O) + CCCCC=O | exchange of groups with methane | 0.195 | 0.085 | -1.4 |
| CC(C=O)CCC=O + methanol (CO) = COC(O)C(C)CCC=O | addition of methanol to the carbonyl group | -0.441 | 0.108 | -1.8 |
| CC(C=O)CCCO = CC(C=O)CCC=O + hydrogen ([H][H]) | loss of hydrogen from the alcohol | 0.716 | 0.291 | -4.9 |
| CC(C=O)CCCO + hydroxylamine (NO) = CC(C=NO)CCCO + water (O) | oxime formation | -0.518 | -0.510 | 8.6 |
| CC(C=O)CCCO + chlorine (ClCl) = CC(C=O)CC(Cl)CO + hydrogen chloride (Cl) | chlorination of a saturated carbon | -1.307 | -1.326 | 22.4 |
| CC(C=O)CCCO + chlorine (ClCl) = CC(C=O)C(Cl)CCO + hydrogen chloride (Cl) | chlorination of a saturated carbon | -1.284 | -1.321 | 22.3 |
| CC(C=O)CCN(C)C + methane (C) = CC(C)C=O + CCN(C)C | exchange of groups with methane | 0.172 | 0.027 | -0.5 |
| CC(C=O)CCN(C)C + chlorine (ClCl) = CN(C)CCC(C)(Cl)C=O + hydrogen chloride (Cl) | chlorination of a saturated carbon | -1.435 | -1.392 | 23.5 |
| CC(C=O)CCN(C)C + hydrogen peroxide (OO) = CC(CCN(C)C)C(=O)O + water (O) | oxidation of the C(=O)-H group with hydrogen peroxide | -3.879 | -3.797 | 64.2 |
| CC(C=O)CCN(C)C + hydroxylamine (NO) = CC(C=NO)CCN(C)C + water (O) | oxime formation | -0.512 | -0.464 | 7.8 |
| CC(C=O)CC[N+](=O)[O-] + water (O) = CC(CC[N+](=O)[O-])C(O)O | hydration of the carbonyl group | -0.302 | 0.236 | -4.0 |
| CC(C=O)CC[N+](=O)[O-] + methane (C) = acetaldehyde (CC=O) + CCCC[N+](=O)[O-] | exchange of groups with methane | 0.169 | 0.054 | -0.9 |
| CC(C=O)CC[N+](=O)[O-] + hydroxylamine (NO) = CC(C=NO)CC[N+](=O)[O-] + water (O) | oxime formation | -0.543 | -0.476 | 8.0 |
| CC(C=O)CC[N+](=O)[O-] + hydrogen cyanide (C#N) = CC(CC[N+](=O)[O-])C(O)C#N | addition of hydrogen cyanide to the carbonyl group | -0.589 | -0.061 | 1.0 |